Distorted molecules: computed positions (bohr), displacements from the relaxed shape (bohr), forces (hartree/bohr, ±0.00018) and work on the way back, half of force times distance (hartree); atoms in the order of the SMILES, hydrogens last

C#C/C=C/C=C/SC

C1: at (4.121, 8.135, -0.068); moved by (0.119, 0.062, 0.081); force (-0.0068, -0.0151, -0.0045); work (0.0011)
C2: at (2.895, 6.278, 0.582); moved by (0.115, -0.034, -0.060); force (-0.0026, 0.0117, 0.0106); work (0.0007)
C3: at (1.328, 4.285, 1.638); moved by (-0.007, 0.009, 0.010); force (0.0280, -0.0354, -0.0898); work (0.0007)
C4: at (0.904, 2.054, 0.242); moved by (0.027, -0.075, -0.092); force (-0.0145, 0.0511, 0.0848); work (0.0060)
C5: at (-0.594, 0.050, 1.330); moved by (-0.005, -0.013, -0.005); force (0.0184, -0.0065, -0.0388); work (-0.0001)
C6: at (-0.959, -2.120, 0.089); moved by (0.056, -0.049, 0.069); force (0.0029, -0.0054, -0.0380); work (0.0011)
S7: at (-2.834, -4.597, 1.194); moved by (-0.072, 0.006, 0.011); force (0.0004, -0.0019, -0.0015); work (0.0000)
C8: at (-2.670, -6.749, -1.469); moved by (-0.084, -0.039, 0.014); force (0.0223, 0.0308, -0.0276); work (0.0017)
H9: at (5.191, 9.632, -0.962); moved by (0.121, 0.016, -0.105); force (-0.0071, -0.0099, 0.0089); work (0.0010)
H10: at (0.441, 4.471, 3.334); moved by (-0.140, -0.030, -0.184); force (-0.0188, 0.0106, 0.0471); work (0.0032)
H11: at (1.732, 1.926, -1.499); moved by (0.088, 0.001, 0.054); force (0.0181, -0.0099, -0.0432); work (0.0004)
H12: at (-1.405, 0.167, 3.096); moved by (-0.044, -0.103, -0.126); force (-0.0130, 0.0135, 0.0400); work (0.0029)
H13: at (-0.196, -2.205, -1.902); moved by (0.059, 0.089, -0.034); force (-0.0090, -0.0077, 0.0236); work (0.0010)
H14: at (-3.613, -8.477, -0.981); moved by (-0.011, -0.065, -0.031); force (-0.0063, -0.0047, -0.0002); work (-0.0002)
H15: at (-0.628, -7.106, -1.850); moved by (0.006, 0.090, 0.045); force (-0.0163, -0.0024, 0.0033); work (0.0001)
H16: at (-3.447, -5.770, -3.227); moved by (0.037, 0.109, -0.096); force (0.0044, -0.0186, 0.0253); work (0.0021)

Sum of the work: 0.0217 hartree. Energy above the relaxed shape: 0.0216 hartree

N#Cc1ccc([C@H]2C=C2c2cccs2)cc1

N1: at (-5.495, -4.566, 8.493); moved by (-0.056, 0.098, 0.004); force (0.0356, 0.0258, -0.0425); work (-0.0002)
C2: at (-4.058, -3.628, 7.040); moved by (-0.062, 0.078, -0.109); force (-0.0436, -0.0324, 0.0631); work (0.0034)
C3: at (-2.134, -2.553, 5.534); moved by (0.080, -0.039, 0.041); force (-0.0260, -0.0081, 0.0046); work (0.0008)
C4: at (-1.736, -3.612, 3.233); moved by (-0.133, 0.024, 0.051); force (0.0827, 0.0203, -0.0689); work (0.0070)
C5: at (0.196, -2.522, 1.574); moved by (0.081, -0.048, -0.011); force (-0.0365, 0.0106, 0.0335); work (0.0019)
C6: at (1.270, -0.133, 2.299); moved by (0.020, 0.051, 0.046); force (-0.0033, -0.0634, -0.0654); work (0.0032)
C7: at (2.944, 1.147, 0.528); moved by (-0.137, 0.043, -0.019); force (0.0565, 0.0273, -0.0058); work (0.0032)
C8: at (4.870, -0.344, -1.249); moved by (0.092, 0.032, -0.056); force (-0.0800, 0.0504, 0.0007); work (0.0029)
C9: at (2.897, 0.838, -2.290); moved by (-0.001, 0.061, -0.017); force (0.0149, -0.0187, 0.0163); work (0.0007)
C10: at (1.200, 1.409, -4.370); moved by (-0.130, -0.009, 0.000); force (0.0294, -0.0013, 0.0406); work (0.0019)
C11: at (-0.916, 2.851, -4.223); moved by (-0.050, 0.048, 0.072); force (0.0234, -0.0344, -0.1081); work (0.0053)
C12: at (-1.937, 3.095, -6.771); moved by (0.057, 0.020, -0.064); force (-0.0212, 0.0160, 0.0330); work (0.0015)
C13: at (-0.587, 1.878, -8.565); moved by (0.051, -0.018, 0.000); force (0.0028, -0.0031, -0.0117); work (-0.0001)
S14: at (2.027, 0.444, -7.250); moved by (0.021, -0.005, 0.154); force (-0.0020, -0.0075, -0.0327); work (0.0025)
C15: at (0.649, 0.842, 4.530); moved by (0.027, -0.073, -0.036); force (0.0038, 0.0507, 0.0575); work (0.0028)
C16: at (-0.976, -0.349, 6.184); moved by (0.117, -0.118, -0.001); force (-0.0104, 0.0491, 0.0489); work (0.0035)
H17: at (-2.381, -5.335, 2.524); moved by (0.099, 0.068, -0.132); force (-0.0230, -0.0237, 0.0022); work (0.0021)
H18: at (0.548, -3.360, -0.293); moved by (-0.031, -0.020, -0.086); force (0.0002, 0.0046, 0.0123); work (0.0006)
H19: at (3.819, 2.951, 1.331); moved by (0.066, 0.046, 0.055); force (-0.0173, -0.0214, -0.0123); work (0.0014)
H20: at (6.388, -1.560, -1.205); moved by (-0.002, 0.042, 0.077); force (0.0278, -0.0214, -0.0024); work (0.0006)
H21: at (-1.559, 3.501, -2.608); moved by (0.057, -0.068, -0.050); force (-0.0351, 0.0352, 0.0737); work (0.0040)
H22: at (-3.682, 4.154, -7.109); moved by (0.044, 0.061, -0.052); force (0.0086, -0.0061, -0.0030); work (-0.0001)
H23: at (-1.068, 1.762, -10.570); moved by (-0.015, -0.048, -0.016); force (0.0067, -0.0006, 0.0100); work (0.0001)
H24: at (1.442, 2.719, 5.131); moved by (-0.044, 0.031, 0.028); force (-0.0078, -0.0212, -0.0087); work (0.0003)
H25: at (-1.565, 0.722, 8.015); moved by (0.006, 0.094, 0.041); force (0.0138, -0.0264, -0.0350); work (0.0019)

Sum of the work: 0.0513 hartree. Energy above the relaxed shape: 0.0516 hartree

N#CCCC(=O)OCOC(F)(F)F

N1: at (7.452, -4.724, -3.747); moved by (0.000, 0.000, 0.000); force (0.0031, -0.0110, -0.0058); work (0.0000)
C2: at (5.523, -3.700, -3.765); moved by (0.000, 0.000, 0.000); force (0.0424, 0.0009, 0.0152); work (0.0000)
C3: at (3.479, -2.095, -3.380); moved by (0.400, 0.318, 0.348); force (-0.1054, -0.0820, -0.0935); work (0.0504)
C4: at (2.090, -2.159, -1.034); moved by (0.000, 0.000, 0.000); force (0.0116, 0.0199, 0.0511); work (0.0000)
C5: at (-0.429, -0.856, -1.005); moved by (0.000, 0.000, 0.000); force (0.0002, 0.0021, -0.0061); work (0.0000)
O6: at (-1.569, -0.137, -2.826); moved by (0.000, 0.000, 0.000); force (0.0011, 0.0000, 0.0002); work (0.0000)
O7: at (-1.276, -0.603, 1.405); moved by (0.000, 0.000, 0.000); force (0.0021, -0.0017, -0.0008); work (0.0000)
C8: at (-3.568, 0.730, 1.670); moved by (0.000, 0.000, 0.000); force (-0.0001, 0.0005, 0.0000); work (0.0000)
O9: at (-3.160, 3.367, 1.565); moved by (0.000, 0.000, 0.000); force (0.0002, -0.0005, 0.0001); work (0.0000)
C10: at (-2.489, 4.477, 3.761); moved by (0.000, 0.000, 0.000); force (-0.0002, -0.0003, -0.0001); work (0.0000)
F11: at (-2.198, 6.908, 3.330); moved by (0.000, 0.000, 0.000); force (0.0000, 0.0005, -0.0001); work (0.0000)
F12: at (-0.342, 3.557, 4.699); moved by (0.000, 0.000, 0.000); force (0.0002, -0.0002, 0.0000); work (0.0000)
F13: at (-4.251, 4.179, 5.545); moved by (0.000, 0.000, 0.000); force (-0.0001, 0.0000, 0.0000); work (0.0000)
H14: at (1.749, -3.473, -4.885); moved by (0.000, 0.000, 0.000); force (0.0424, 0.0337, 0.0316); work (0.0000)
H15: at (3.285, -0.562, -4.595); moved by (0.000, 0.000, 0.000); force (0.0094, 0.0372, -0.0084); work (0.0000)
H16: at (3.390, -1.079, 0.143); moved by (0.000, 0.000, 0.000); force (-0.0096, 0.0018, 0.0220); work (0.0000)
H17: at (1.885, -4.001, -0.134); moved by (0.000, 0.000, 0.000); force (0.0029, -0.0006, -0.0050); work (0.0000)
H18: at (-4.342, 0.176, 3.484); moved by (0.000, 0.000, 0.000); force (0.0001, -0.0002, 0.0001); work (0.0000)
H19: at (-4.829, 0.312, 0.115); moved by (0.000, 0.000, 0.000); force (-0.0003, -0.0001, -0.0004); work (0.0000)

Sum of the work: 0.0504 hartree. Energy above the relaxed shape: 0.0664 hartree

CC#Cc1ncccc1CC

C1: at (-0.684, -7.238, -0.995); moved by (0.026, 0.012, -0.011); force (0.0004, 0.0021, 0.0013); work (0.0000)
C2: at (0.224, -4.679, -0.637); moved by (0.008, 0.006, -0.049); force (-0.0042, -0.0028, 0.0036); work (0.0001)
C3: at (0.983, -2.570, -0.257); moved by (-0.032, 0.005, -0.011); force (-0.0014, -0.0023, -0.0025); work (0.0000)
C4: at (1.840, -0.066, 0.102); moved by (-0.056, -0.027, -0.040); force (0.0213, 0.0303, 0.0125); work (0.0013)
N5: at (4.238, 0.198, 1.065); moved by (-0.022, -0.019, 0.045); force (-0.0075, 0.0169, -0.0092); work (0.0003)
C6: at (5.126, 2.576, 1.399); moved by (0.009, 0.023, 0.003); force (-0.0447, -0.0247, -0.0110); work (0.0005)
C7: at (3.704, 4.755, 0.964); moved by (0.002, 0.041, 0.040); force (0.0287, -0.0228, 0.0051); work (0.0003)
C8: at (1.359, 4.454, 0.067); moved by (0.097, 0.033, 0.053); force (-0.0523, -0.0232, -0.0230); work (0.0035)
C9: at (0.311, 2.062, -0.438); moved by (0.016, 0.049, -0.039); force (0.0050, -0.0174, 0.0106); work (0.0006)
C10: at (-2.414, 1.649, -1.248); moved by (-0.048, 0.024, 0.052); force (0.0265, -0.0137, -0.0398); work (0.0018)
C11: at (-4.159, 1.181, 0.907); moved by (0.018, 0.054, 0.012); force (-0.0038, -0.0320, 0.0068); work (0.0009)
H12: at (-2.620, -7.479, -0.407); moved by (0.029, -0.042, -0.089); force (-0.0060, 0.0020, 0.0057); work (0.0004)
H13: at (0.487, -8.560, 0.021); moved by (0.031, 0.045, -0.011); force (0.0033, -0.0049, 0.0029); work (0.0001)
H14: at (-0.641, -7.698, -2.961); moved by (0.026, 0.037, 0.022); force (0.0028, -0.0052, -0.0136); work (0.0002)
H15: at (6.949, 2.664, 2.081); moved by (-0.081, -0.034, -0.028); force (0.0368, 0.0032, 0.0138); work (0.0017)
H16: at (4.490, 6.546, 1.251); moved by (-0.007, -0.016, -0.011); force (0.0105, 0.0228, 0.0053); work (0.0002)
H17: at (0.102, 5.951, -0.398); moved by (0.006, -0.105, -0.017); force (-0.0025, 0.0184, 0.0010); work (0.0010)
H18: at (-2.420, -0.038, -2.601); moved by (0.003, -0.076, 0.009); force (-0.0010, 0.0212, 0.0189); work (0.0007)
H19: at (-2.997, 3.254, -2.412); moved by (-0.026, -0.048, -0.076); force (-0.0025, 0.0012, 0.0039); work (0.0001)
H20: at (-3.593, -0.571, 1.957); moved by (0.002, -0.021, 0.018); force (-0.0036, 0.0177, -0.0069); work (0.0003)
H21: at (-6.053, 0.858, 0.205); moved by (0.041, 0.026, -0.007); force (-0.0055, 0.0001, -0.0001); work (0.0001)
H22: at (-4.193, 2.755, 2.149); moved by (0.000, 0.035, -0.051); force (-0.0005, 0.0131, 0.0149); work (0.0002)

Sum of the work: 0.0143 hartree. Energy above the relaxed shape: 0.0141 hartree

O=C(O)[C@H]([SiH3])c1ccccc1

O1: at (0.222, -4.796, -1.217); moved by (-0.054, 0.281, -0.141); force (-0.2323, -0.2571, 0.1835); work (0.0428)
C2: at (1.464, -3.567, -2.191); moved by (-0.035, -0.077, -0.037); force (0.1605, 0.2529, -0.1209); work (0.0103)
O3: at (2.748, -4.018, -4.199); moved by (-0.097, -0.008, 0.063); force (0.0502, 0.0254, -0.0505); work (0.0041)
C4: at (1.787, -0.894, -1.379); moved by (-0.063, -0.099, -0.018); force (0.0511, 0.0863, -0.0565); work (0.0054)
Si5: at (4.476, -0.607, 0.917); moved by (-0.054, 0.004, -0.102); force (0.0329, 0.0022, 0.0049); work (0.0011)
C6: at (-0.228, 0.700, -0.287); moved by (0.227, 0.243, -0.043); force (-0.0818, -0.1071, 0.0637); work (0.0237)
C7: at (-1.991, -0.501, 1.749); moved by (-0.140, 0.146, 0.045); force (0.1386, -0.0231, -0.0730); work (0.0130)
C8: at (-3.974, 0.675, 2.537); moved by (-0.047, 0.071, -0.181); force (-0.0550, -0.0485, 0.0798); work (0.0077)
C9: at (-4.825, 2.804, 1.734); moved by (-0.200, -0.171, -0.091); force (0.1541, 0.0775, -0.1748); work (0.0141)
C10: at (-3.155, 4.228, -0.209); moved by (0.075, 0.134, -0.111); force (-0.0312, -0.1366, 0.0599); work (0.0136)
C11: at (-1.207, 2.761, -1.341); moved by (-0.044, -0.079, -0.218); force (-0.0185, 0.0773, 0.0172); work (0.0045)
H12: at (2.621, -5.713, -4.594); moved by (0.017, 0.076, -0.006); force (-0.0039, -0.0452, -0.0117); work (0.0017)
H13: at (2.387, 0.481, -3.299); moved by (-0.099, 0.215, -0.290); force (-0.0054, -0.0445, 0.0524); work (0.0121)
H14: at (6.967, -1.600, -0.264); moved by (0.146, 0.211, -0.241); force (-0.0193, 0.0039, 0.0094); work (0.0021)
H15: at (4.989, 2.109, 1.599); moved by (-0.019, 0.024, 0.076); force (-0.0055, -0.0094, -0.0042); work (0.0002)
H16: at (3.920, -1.988, 3.355); moved by (0.168, -0.078, 0.002); force (0.0004, 0.0035, -0.0122); work (0.0001)
H17: at (-1.346, -2.261, 2.546); moved by (-0.014, 0.234, 0.150); force (-0.0012, -0.0012, 0.0014); work (0.0000)
H18: at (-5.043, 0.044, 4.157); moved by (-0.042, 0.324, -0.056); force (0.0006, -0.0183, 0.0020); work (0.0030)
H19: at (-6.054, 3.728, 2.543); moved by (0.183, -0.212, -0.082); force (-0.1314, 0.0903, 0.0787); work (0.0248)
H20: at (-3.488, 5.980, -0.815); moved by (0.267, 0.043, -0.005); force (-0.0185, 0.0660, -0.0224); work (0.0010)
H21: at (-0.133, 3.829, -2.624); moved by (-0.041, 0.112, 0.006); force (0.0155, 0.0058, -0.0266); work (0.0001)

Sum of the work: 0.1856 hartree. Energy above the relaxed shape: 0.1829 hartree